Electron affinities of radicals, calculated (gas phase, 298.15 K, machine-learned potential, ±0.6 kcal/mol)

| radical | anion | electron affinity (kcal/mol) |
| --- | --- | --- |
| [CH2]C(=O)NCC(=O)c1cccc(C(C)=O)c1 | [CH2-]C(=O)NCC(=O)c1cccc(C(C)=O)c1 | 51.9 |
| CC(=O)[N]CC(=O)c1cccc(C(C)=O)c1 | CC(=O)[N-]CC(=O)c1cccc(C(C)=O)c1 | 77.1 |
| CC(=O)N[CH]C(=O)c1cccc(C(C)=O)c1 | CC(=O)N[CH-]C(=O)c1cccc(C(C)=O)c1 | 52.8 |
| [CH2]C(=O)c1cccc(C(=O)CNC(C)=O)c1 | [CH2-]C(=O)c1cccc(C(=O)CNC(C)=O)c1 | 56.6 |